Isomers (computed, isolated molecules, 298.15 K, from a machine-learned potential, ±0.9 kJ/mol)

C8H12O:

| isomer | relative enthalpy (kJ/mol) |
| --- | --- |
| C#CC[C@H]1C[C@@H]1CCO | 0 |
| C#CC[C@H]1C[C@H]1CCO | 13 |

C8H8N2O3:

| isomer | relative enthalpy (kJ/mol) |
| --- | --- |
| O=[N+]([O-])[C@H]1N[C@@H]1Oc1ccccc1 | 0 |
| O=[N+]([O-])[C@H]1N[C@H]1Oc1ccccc1 | 8 |

C11H18:

| isomer | relative enthalpy (kJ/mol) |
| --- | --- |
| C=C(C)/C=C/C(=C)C(C)(C)C | 0 |
| C=C(C)/C=C\C(=C)C(C)(C)C | 20 |